**Reaction enthalpies from bond strengths (calculated, isolated molecules, 298.15 K, bond dissociation enthalpies in kJ/mol, machine-learned potential, ±1.9 kJ/mol)**

COC#[N+][O-] + hydrogen, [H][H] → methane, C + [O-][N+]#CO; broken C-O in COC#[N+][O-] 141.5, H-H in hydrogen, [H][H] 435.4; formed C-H in methane, C 438.0, O-H in [O-][N+]#CO 237.1; ΔH 576.9 - 675.1 = -98.2 kJ/mol

COC(=O)C#[N+][O-] + ammonia, N → NC#[N+][O-] + methyl formate, COC=O; broken C-C in COC(=O)C#[N+][O-] 385.3, N-H in ammonia, N 448.6; formed C-N in NC#[N+][O-] 364.1, C-H in methyl formate, COC=O 415.9; ΔH 833.9 - 780.0 = 53.9 kJ/mol

COCC#[N+][O-] + chlorine, ClCl → COC(Cl)C#[N+][O-] + hydrogen chloride, Cl; broken C-H in COCC#[N+][O-] 346.6, Cl-Cl in chlorine, ClCl 242.0; formed C-Cl in COC(Cl)C#[N+][O-] 276.5, H-Cl in hydrogen chloride, Cl 431.1; ΔH 588.6 - 707.6 = -119.0 kJ/mol

CP(C)C#[N+][O-] + chloromethane, CCl → CP(C)C + [O-][N+]#CCl; broken P-C in CP(C)C#[N+][O-] 359.4, C-Cl in chloromethane, CCl 349.7; formed P-C in CP(C)C 310.6, C-Cl in [O-][N+]#CCl 312.4; ΔH 709.1 - 623.0 = 86.1 kJ/mol

Cc1ccc(C#[N+][O-])cc1 + chlorine, ClCl → Cc1ccc(C#[N+][O-])cc1Cl + hydrogen chloride, Cl; broken C-H in Cc1ccc(C#[N+][O-])cc1 472.8, Cl-Cl in chlorine, ClCl 242.0; formed C-Cl in Cc1ccc(C#[N+][O-])cc1Cl 405.8, H-Cl in hydrogen chloride, Cl 431.1; ΔH 714.8 - 836.9 = -122.1 kJ/mol

N#CC#[N+][O-] + ammonia, N → NC#[N+][O-] + hydrogen cyanide, C#N; broken C-C in N#CC#[N+][O-] 493.4, N-H in ammonia, N 448.6; formed C-N in NC#[N+][O-] 364.1, C-H in hydrogen cyanide, C#N 528.3; ΔH 942.0 - 892.4 = 49.6 kJ/mol

N#CCC#[N+][O-] + chloromethane, CCl → acetonitrile, CC#N + [O-][N+]#CCCl; broken C-C in N#CCC#[N+][O-] 416.1, C-Cl in chloromethane, CCl 349.7; formed C-C in acetonitrile, CC#N 511.7, C-Cl in [O-][N+]#CCCl 274.6; ΔH 765.8 - 786.3 = -20.5 kJ/mol

NC#[N+][O-] + chloromethane, CCl → CC#[N+][O-] + NCl; broken C-N in NC#[N+][O-] 364.1, C-Cl in chloromethane, CCl 349.7; formed C-C in CC#[N+][O-] 407.5, N-Cl in NCl 256.4; ΔH 713.8 - 663.9 = 49.9 kJ/mol